# Calculated conformers (isolated molecules, atoms numbered as in the SMILES, hydrogens last, machine-learned potential, ±0.4 kJ/mol)

## O=C1[C@H](CF)CC[C@H]1[C@H]1CO1

{"conformer": "1", "shape": "C2-C3-C4-F5 -66°; C7-C8-C9-C10 -28°", "relative_energy_kj_per_mol": 0.0}
{"conformer": "2", "shape": "C2-C3-C4-F5 -64°; C7-C8-C9-C10 -152°", "relative_energy_kj_per_mol": 2.4}
{"conformer": "3", "shape": "C2-C3-C4-F5 81°; C7-C8-C9-C10 -29°", "relative_energy_kj_per_mol": 11.5}
{"conformer": "4", "shape": "C2-C3-C4-F5 79°; C7-C8-C9-C10 -149°", "relative_energy_kj_per_mol": 14.5}

## O=C1[C@H](CF)CC[C@H]1[C@@H]1CO1

{"conformer": "1", "shape": "C2-C3-C4-F5 -65°; C7-C8-C9-C10 150°", "relative_energy_kj_per_mol": 0.0}
{"conformer": "2", "shape": "C2-C3-C4-F5 -67°; C7-C8-C9-C10 141°", "relative_energy_kj_per_mol": 0.3}
{"conformer": "3", "shape": "C2-C3-C4-F5 -66°; C7-C8-C9-C10 31°", "relative_energy_kj_per_mol": 4.7}
{"conformer": "4", "shape": "C2-C3-C4-F5 -62°; C7-C8-C9-C10 20°", "relative_energy_kj_per_mol": 7.7}
{"conformer": "5", "shape": "C2-C3-C4-F5 -64°; C7-C8-C9-C10 -83°", "relative_energy_kj_per_mol": 8.7}

## O=C1[C@H](CF)CC[C@@H]1[C@@H]1CO1

{"conformer": "1", "shape": "C2-C3-C4-F5 176°; C7-C8-C9-C10 42°", "relative_energy_kj_per_mol": 0.0}
{"conformer": "2", "shape": "C2-C3-C4-F5 -64°; C7-C8-C9-C10 150°", "relative_energy_kj_per_mol": 0.3}
{"conformer": "3", "shape": "C2-C3-C4-F5 -65°; C7-C8-C9-C10 151°", "relative_energy_kj_per_mol": 0.8}
{"conformer": "4", "shape": "C2-C3-C4-F5 -65°; C7-C8-C9-C10 46°", "relative_energy_kj_per_mol": 2.1}
{"conformer": "5", "shape": "C2-C3-C4-F5 177°; C7-C8-C9-C10 149°", "relative_energy_kj_per_mol": 3.0}

## O=C1[C@@H](CF)CC[C@H]1CF

{"conformer": "1", "shape": "C2-C3-C4-F5 179°; C7-C8-C9-F10 55°", "relative_energy_kj_per_mol": 0.0}
{"conformer": "2", "shape": "C2-C3-C4-F5 -176°; C7-C8-C9-F10 -67°", "relative_energy_kj_per_mol": 2.8}
{"conformer": "3", "shape": "C2-C3-C4-F5 68°; C7-C8-C9-F10 50°", "relative_energy_kj_per_mol": 3.0}
{"conformer": "4", "shape": "C2-C3-C4-F5 -78°; C7-C8-C9-F10 52°", "relative_energy_kj_per_mol": 7.8}
{"conformer": "5", "shape": "C2-C3-C4-F5 65°; C7-C8-C9-F10 -179°", "relative_energy_kj_per_mol": 8.9}

## O=C1[C@H](CF)CC[C@H]1OC(F)(F)F

{"conformer": "1", "shape": "C2-C3-C4-F5 -62°; C7-C8-O9-C10 -132°; C8-O9-C10-F11 62°", "relative_energy_kj_per_mol": 0.0}
{"conformer": "2", "shape": "C2-C3-C4-F5 175°; C7-C8-O9-C10 -130°; C8-O9-C10-F11 -179°", "relative_energy_kj_per_mol": 3.5}
{"conformer": "3", "shape": "C2-C3-C4-F5 -67°; C7-C8-O9-C10 177°; C8-O9-C10-F11 168°", "relative_energy_kj_per_mol": 4.0}
{"conformer": "4", "shape": "C2-C3-C4-F5 -65°; C7-C8-O9-C10 47°; C8-O9-C10-F11 41°", "relative_energy_kj_per_mol": 5.6}
{"conformer": "5", "shape": "C2-C3-C4-F5 -64°; C7-C8-O9-C10 -169°; C8-O9-C10-F11 21°", "relative_energy_kj_per_mol": 7.8}

## O=C1[C@H](CF)CC[C@H]1Oc1ccccc1

{"conformer": "1", "shape": "C2-C3-C4-F5 -66°; C7-C8-O9-C10 -168°; C8-O9-C10-C11 -11°", "relative_energy_kj_per_mol": 0.0}
{"conformer": "2", "shape": "C2-C3-C4-F5 -62°; C7-C8-O9-C10 -154°; C8-O9-C10-C11 -17°", "relative_energy_kj_per_mol": 0.6}
{"conformer": "3", "shape": "C2-C3-C4-F5 -65°; C7-C8-O9-C10 -78°; C8-O9-C10-C11 -2°", "relative_energy_kj_per_mol": 3.7}
{"conformer": "4", "shape": "C2-C3-C4-F5 175°; C7-C8-O9-C10 -150°; C8-O9-C10-C11 158°", "relative_energy_kj_per_mol": 4.5}
{"conformer": "5", "shape": "C2-C3-C4-F5 176°; C7-C8-O9-C10 -78°; C8-O9-C10-C11 -3°", "relative_energy_kj_per_mol": 6.6}